Tautomers, calculated (gas phase, 298.15 K, ±0.018 eV):

tautomer A,tautomer B,ΔH (A to B) (eV),ΔG (A to B) (eV)
N#CCC1CCC(=O)N1,N#CCC1CC=C(O)N1,1.095,1.095
N#CCC1CCC(=O)N1,N#CCC1CCC(O)=N1,0.406,0.421
NC(=O)C1CCC(=O)N1,N=C(O)C1CC=C(O)N1,1.606,1.616
NC(=O)C1CCC(=O)N1,NC(O)=C1CC=C(O)N1,2.161,2.134
NC(=O)C1CCC(=O)N1,NC(=O)C1CCC(O)=N1,0.392,0.392
NC(=O)C1CCC(=O)N1,NC(O)=C1CCC(=O)N1,0.979,0.950
NCC1CCC(=O)N1,NCC1CCC(O)=N1,0.495,0.499
NCC1CCC(=O)N1,NCC1CC=C(O)N1,1.138,1.148
Nc1ccc(C2CCC(=O)N2)cc1,Nc1ccc(C2CCC(O)=N2)cc1,0.537,0.540
Nc1ccc(C2CCC(=O)N2)cc1,Nc1ccc(C2CC=C(O)N2)cc1,1.179,1.178
O=C1CCC(C(=O)O)N1,OC1=NC(=C(O)O)CC1,1.296,1.268
O=C1CCC(C(=O)O)N1,O=C1CCC(=C(O)O)N1,1.054,1.017
O=C1CCC(C(=O)O)N1,OC1=CCC(=C(O)O)N1,2.175,2.157
O=C1CCC(C(=O)O)N1,O=C(O)C1CCC(O)=N1,0.444,0.454
O=C1CCC(C(F)(F)F)N1,OC1=NC(C(F)(F)F)CC1,0.464,0.471
O=C1CCC(C(F)(F)F)N1,OC1=CCC(C(F)(F)F)N1,1.142,1.133
O=C1CCC(CCO)N1,OCCC1CC=C(O)N1,1.206,1.206
O=C1CCC(CCO)N1,OCCC1CCC(O)=N1,0.428,0.448
O=C1CCC(CCl)N1,OC1=CCC(CCl)N1,1.118,1.125
O=C1CCC(CCl)N1,OC1=NC(CCl)CC1,0.467,0.482